Isomers, computed (isolated molecules, 298.15 K)

**C5H7FO2 (±0.8 kJ/mol)**

isomer	enthalpy above the lowest of these (kJ/mol)
O=C/C=C/[C@H](O)CF	0.0
O=C/C=C\[C@H](O)CF	8.7

**C11H13NO2 (±1 kJ/mol)**

isomer	enthalpy above the lowest of these (kJ/mol)
O=[N+]([O-])C/C=C/CCc1ccccc1	0.0
O=[N+]([O-])C/C=C\CCc1ccccc1	3.0

**C11H14O2 (±1 kJ/mol)**

isomer	enthalpy above the lowest of these (kJ/mol)
OCC[C@H]1C[C@@H]1/C=C/c1ccco1	0.0
OCC[C@H]1C[C@@H]1/C=C\c1ccco1	0.4
OCC[C@H]1C[C@H]1/C=C\c1ccco1	9.9
OCC[C@H]1C[C@H]1/C=C/c1ccco1	10.3

**C7H9F3O (±2 kJ/mol)**

isomer	enthalpy above the lowest of these (kJ/mol)
O=C1CCCC[C@H]1C(F)(F)F	0.0
FC(F)(F)O[C@H]1C=CCCC1	50.5
C=CCCC(=O)CC(F)(F)F	80.1
C=C(C)/C=C/[C@H](O)C(F)(F)F	114.9
O/C(=C\C1CC1)CC(F)(F)F	136.6
FC(F)(F)/C=C/OCC1CC1	190.9
FC(F)(F)[C@H]1O[C@@H]1C1CCC1	204.5
C=C(CO/C=C/CF)C(F)F	226.8

**C3FN7OS (±1 kJ/mol)**

isomer	enthalpy above the lowest of these (kJ/mol)
Fc1nc(/N=N/c2nnns2)no1	0.0
Fc1nc(/N=N\c2nnns2)no1	24.4

**C11H21F2N3O3S2 (±1.3 kJ/mol)**

isomer	enthalpy above the lowest of these (kJ/mol)
CS[C@H]1N[C@H](/C(C)=C\S(C)(=O)=O)CC[C@@]1(NO)C(N)(F)F	0.0
CS[C@H]1N[C@H](/C(C)=C/S(C)(=O)=O)CC[C@]1(NO)C(N)(F)F	9.5
CS[C@H]1N[C@H](/C(C)=C\S(C)(=O)=O)CC[C@]1(NO)C(N)(F)F	10.3
CS[C@H]1N[C@H](/C(C)=C/S(C)(=O)=O)CC[C@@]1(NO)C(N)(F)F	12.0

**C18H31FN2OS (±1.4 kJ/mol)**

isomer	enthalpy above the lowest of these (kJ/mol)
C[C@H]1C[C@H]2[C@H](F)CCC[C@@]2(SC[C@H]2OCC[C@H]3CNCC[C@@H]32)N1	0.0
C[C@H]1C[C@H]2[C@H](F)CCC[C@@]2(SC[C@@H]2OCC[C@H]3CNCC[C@@H]32)N1	6.4
C[C@H]1C[C@H]2[C@@H](F)CCC[C@]2(SC[C@@H]2OCC[C@H]3CNCC[C@H]32)N1	25.7
C[C@H]1C[C@H]2[C@@H](F)CCC[C@]2(SC[C@H]2OCC[C@@H]3CNCC[C@@H]32)N1	47.0

**C4H10NPS (±0.7 kJ/mol)**

isomer	enthalpy above the lowest of these (kJ/mol)
CP(C)[N@]1C[C@H]1S	0.0
CP(C)[N@]1C[C@@H]1S	4.4